## Geometry, computed (isolated molecules, Å, at the energy minimum)

19
C6H9NO3
H 1.5019 0.9634 -1.4922
C -1.2860 0.8466 1.9399
C -0.2374 0.9024 3.0485
H 1.0689 -2.5423 -3.1889
O 1.0266 0.6495 2.7210
H 0.0271 -1.0724 -3.5474
O -0.5709 1.1517 4.1749
C 0.6312 0.3544 -1.2479
H -1.9398 0.0027 2.1740
C 0.9261 -1.0874 -1.5389
H -1.6475 0.8143 -0.2375
N 0.3459 0.5098 0.1672
H -1.9124 1.7315 2.0539
H -0.2138 0.6747 -1.8657
C -0.8564 0.7227 0.5121
C 0.5282 -1.6861 -2.8094
H 1.7548 -1.5231 -0.9930
O -0.2253 -1.9270 -1.6165
H 1.0787 0.5148 1.7460

Structure: O=C(O)C/C=N/C[C@@H]1CO1